Bond lengths and angles (calculated, gas phase, atoms numbered as in the SMILES, hydrogens last)

Nc1ccc([C@@H]2C=C[C@@H](B(O)O)C=C2)cc1:

bond: length (Å)
N1-C2: 1.399
C2:C3: 1.394
C3:C4: 1.391
C4:C5: 1.391
C5-C6: 1.517
C6-C7: 1.506
C7=C8: 1.336
C8-C9: 1.497
C9-B10: 1.590
B10-O11: 1.363
B10-O12: 1.360
C9-C13: 1.504
C13=C14: 1.334
C5:C15: 1.395
C15:C16: 1.386
C16:C2: 1.398
C14-C6: 1.506

angle: value (degrees)
N1-C2-C3: 120.8
N1-C2-C16: 120.5
C3-C2-C16: 118.6
C2-C3-C4: 120.4
C3-C4-C5: 121.3
C4-C5-C6: 121.7
C4-C5-C15: 118.0
C6-C5-C15: 120.3
C5-C6-C7: 110.4
C5-C6-C14: 110.8
C7-C6-C14: 111.3
C6-C7-C8: 124.0
C7-C8-C9: 123.8
C8-C9-B10: 111.5

Nc1ccc([C@@H]2C=C[C@H]([C@H]3CO3)C=C2)cc1:

bond: length (Å)
N1-C2: 1.398
C2:C3: 1.398
C3:C4: 1.386
C4:C5: 1.395
C5-C6: 1.518
C6-C7: 1.503
C7=C8: 1.333
C8-C9: 1.500
C9-C10: 1.512
C10-C11: 1.460
C11-O12: 1.432
C9-C13: 1.500
C13=C14: 1.333
C5:C15: 1.391
C15:C16: 1.390
C16:C2: 1.394
C14-C6: 1.502
O12-C10: 1.428

angle: value (degrees)
N1-C2-C3: 120.5
N1-C2-C16: 120.8
C3-C2-C16: 118.6
C2-C3-C4: 120.5
C3-C4-C5: 121.2
C4-C5-C6: 120.5
C4-C5-C15: 118.0
C6-C5-C15: 121.5
C5-C6-C7: 110.6
C5-C6-C14: 111.1
C7-C6-C14: 111.8
C6-C7-C8: 124.2
C7-C8-C9: 123.8
C8-C9-C10: 110.2

Nc1ccc([C@@H]2C=C[C@H](CF)C=C2)cc1:

bond: length (Å)
N1-C2: 1.398
C2:C3: 1.394
C3:C4: 1.390
C4:C5: 1.391
C5-C6: 1.518
C6-C7: 1.502
C7=C8: 1.333
C8-C9: 1.499
C9-C10: 1.521
C10-F11: 1.389
C9-C12: 1.499
C12=C13: 1.333
C5:C14: 1.395
C14:C15: 1.386
C15:C2: 1.398
C13-C6: 1.503

angle: value (degrees)
N1-C2-C3: 120.8
N1-C2-C15: 120.5
C3-C2-C15: 118.6
C2-C3-C4: 120.4
C3-C4-C5: 121.3
C4-C5-C6: 121.5
C4-C5-C14: 118.0
C6-C5-C14: 120.5
C5-C6-C7: 111.2
C5-C6-C13: 110.6
C7-C6-C13: 111.7
C6-C7-C8: 124.3
C7-C8-C9: 123.7
C8-C9-C10: 111.0

Nc1ccc([C@@H]2C=C[C@@H](CF)C=C2)cc1:

bond: length (Å)
N1-C2: 1.398
C2:C3: 1.394
C3:C4: 1.390
C4:C5: 1.391
C5-C6: 1.518
C6-C7: 1.503
C7=C8: 1.333
C8-C9: 1.499
C9-C10: 1.522
C10-F11: 1.389
C9-C12: 1.499
C12=C13: 1.333
C5:C14: 1.395
C14:C15: 1.386
C15:C2: 1.398
C13-C6: 1.503

angle: value (degrees)
N1-C2-C3: 120.8
N1-C2-C15: 120.5
C3-C2-C15: 118.6
C2-C3-C4: 120.4
C3-C4-C5: 121.3
C4-C5-C6: 121.6
C4-C5-C14: 118.0
C6-C5-C14: 120.4
C5-C6-C7: 110.7
C5-C6-C13: 111.0
C7-C6-C13: 111.7
C6-C7-C8: 124.1
C7-C8-C9: 123.8
C8-C9-C10: 109.1

Nc1ccc([C@@H]2C=C[C@H](Cl)C=C2)cc1:

bond: length (Å)
N1-C2: 1.398
C2:C3: 1.398
C3:C4: 1.386
C4:C5: 1.395
C5-C6: 1.519
C6-C7: 1.499
C7=C8: 1.333
C8-C9: 1.488
C9-Cl10: 1.828
C9-C11: 1.488
C11=C12: 1.333
C5:C13: 1.390
C13:C14: 1.390
C14:C2: 1.394
C12-C6: 1.499

angle: value (degrees)
N1-C2-C3: 120.5
N1-C2-C14: 120.8
C3-C2-C14: 118.7
C2-C3-C4: 120.6
C3-C4-C5: 121.0
C4-C5-C6: 120.2
C4-C5-C13: 118.3
C6-C5-C13: 121.5
C5-C6-C7: 110.4
C5-C6-C12: 110.6
C7-C6-C12: 112.1
C6-C7-C8: 124.0
C7-C8-C9: 122.7
C8-C9-Cl10: 108.5

Nc1ccc([C@@H]2C=C[C@H](O)C=C2)cc1:

bond: length (Å)
N1-C2: 1.398
C2:C3: 1.398
C3:C4: 1.386
C4:C5: 1.395
C5-C6: 1.518
C6-C7: 1.501
C7=C8: 1.333
C8-C9: 1.497
C9-O10: 1.433
C9-C11: 1.497
C11=C12: 1.334
C5:C13: 1.391
C13:C14: 1.391
C14:C2: 1.394
C12-C6: 1.501

angle: value (degrees)
N1-C2-C3: 120.5
N1-C2-C14: 120.8
C3-C2-C14: 118.6
C2-C3-C4: 120.5
C3-C4-C5: 121.3
C4-C5-C6: 120.4
C4-C5-C13: 118.0
C6-C5-C13: 121.7
C5-C6-C7: 110.8
C5-C6-C12: 110.8
C7-C6-C12: 112.0
C6-C7-C8: 124.0
C7-C8-C9: 123.7
C8-C9-O10: 110.7